Bond lengths and angles (calculated, gas phase, atoms numbered as in the SMILES, hydrogens last):

CO[C@@H](O[C@@H]1CC[C@@]1(N)OC)C(C)(C)[C@]1(NO)CCO[C@@H]1NN:

bond: length (Å)
- C1-O2: 1.413
- O2-C3: 1.412
- C3-O4: 1.402
- O4-C5: 1.407
- C5-C6: 1.542
- C6-C7: 1.547
- C7-C8: 1.548
- C8-N9: 1.433
- C8-O10: 1.412
- O10-C11: 1.411
- C3-C12: 1.540
- C12-C13: 1.535
- C12-C14: 1.538
- C12-C15: 1.562
- C15-N16: 1.480
- N16-O17: 1.448
- C15-C18: 1.545
- C18-C19: 1.536
- C19-O20: 1.430
- O20-C21: 1.416
- C21-N22: 1.450
- N22-N23: 1.433
- C8-C5: 1.533
- C21-C15: 1.554

angle: value (degrees)
- C1-O2-C3: 114.3
- O2-C3-O4: 109.2
- O2-C3-C12: 109.8
- O4-C3-C12: 109.5
- C3-O4-C5: 112.2
- O4-C5-C6: 119.3
- O4-C5-C8: 116.4
- C6-C5-C8: 88.9
- C5-C6-C7: 87.6
- C6-C7-C8: 88.1
- C7-C8-N9: 109.9
- C7-C8-O10: 117.3
- C7-C8-C5: 87.8
- N9-C8-O10: 115.6

CO[C@@H](O[C@@H]1CC[C@]1(N)OC)C(C)(C)[C@@]1(NO)CCO[C@H]1NN:

bond: length (Å)
- C1-O2: 1.420
- O2-C3: 1.414
- C3-O4: 1.397
- O4-C5: 1.407
- C5-C6: 1.527
- C6-C7: 1.547
- C7-C8: 1.540
- C8-N9: 1.433
- C8-O10: 1.419
- O10-C11: 1.420
- C3-C12: 1.552
- C12-C13: 1.534
- C12-C14: 1.541
- C12-C15: 1.578
- C15-N16: 1.475
- N16-O17: 1.442
- C15-C18: 1.546
- C18-C19: 1.542
- C19-O20: 1.420
- O20-C21: 1.433
- C21-N22: 1.410
- N22-N23: 1.430
- C8-C5: 1.563
- C21-C15: 1.550

angle: value (degrees)
- C1-O2-C3: 115.0
- O2-C3-O4: 109.7
- O2-C3-C12: 114.0
- O4-C3-C12: 111.6
- C3-O4-C5: 114.8
- O4-C5-C6: 115.6
- O4-C5-C8: 122.5
- C6-C5-C8: 88.6
- C5-C6-C7: 87.7
- C6-C7-C8: 88.7
- C7-C8-N9: 116.5
- C7-C8-O10: 105.5
- C7-C8-C5: 86.7
- N9-C8-O10: 116.0

c1ccc(CCCc2ccn[nH]2)cc1:

bond: length (Å)
- C1:C2: 1.391
- C2:C3: 1.390
- C3:C4: 1.397
- C4-C5: 1.508
- C5-C6: 1.530
- C6-C7: 1.532
- C7-C8: 1.492
- C8:C9: 1.381
- C9:C10: 1.408
- C10:N11: 1.329
- N11:N12: 1.345
- C4:C13: 1.395
- C13:C14: 1.392
- C14:C1: 1.390
- N12:C8: 1.352

angle: value (degrees)
- C2-C1-C14: 119.5
- C1-C2-C3: 120.2
- C2-C3-C4: 120.9
- C3-C4-C5: 121.0
- C3-C4-C13: 118.3
- C5-C4-C13: 120.7
- C4-C5-C6: 113.9
- C5-C6-C7: 113.5
- C6-C7-C8: 112.7
- C7-C8-C9: 132.3
- C7-C8-N12: 122.1
- C9-C8-N12: 105.5
- C8-C9-C10: 104.9
- C9-C10-N11: 111.9

CO[C@@H]1CC[C@@H](C(N)=O)CC[C@H]1N(C)C:

bond: length (Å)
- C1-O2: 1.409
- O2-C3: 1.422
- C3-C4: 1.530
- C4-C5: 1.530
- C5-C6: 1.528
- C6-C7: 1.523
- C7-N8: 1.366
- C7=O9: 1.216
- C6-C10: 1.543
- C10-C11: 1.532
- C11-C12: 1.536
- C12-N13: 1.467
- N13-C14: 1.455
- N13-C15: 1.456
- C12-C3: 1.529

angle: value (degrees)
- C1-O2-C3: 113.0
- O2-C3-C4: 112.8
- O2-C3-C12: 105.0
- C4-C3-C12: 114.5
- C3-C4-C5: 113.8
- C4-C5-C6: 115.8
- C5-C6-C7: 110.4
- C5-C6-C10: 114.8
- C7-C6-C10: 108.4
- C6-C7-N8: 115.0
- C6-C7-O9: 123.6
- N8-C7-O9: 121.5
- C6-C10-C11: 115.1
- C10-C11-C12: 113.9